## Computed reaction enthalpies from bond strengths (isolated molecules, 298.15 K, bond dissociation enthalpies in kcal/mol, machine-learned potential, ±0.6 kcal/mol)

CC(=O)C1CC(C2CC2)C(=O)O1 + Cl -> ClC1CC1 + CC(=O)C1CCC(=O)O1; broken C-C in CC(=O)C1CC(C2CC2)C(=O)O1 93.4, Cl-H in Cl 103.0; formed C-Cl in ClC1CC1 91.7, C-H in CC(=O)C1CCC(=O)O1 95.0; ΔH 196.4 - 186.7 = 9.7 kcal/mol

CB(C)Cc1ccc(N)cc1 + ClCl -> Nc1ccc(Cl)cc1 + CB(C)CCl; broken C-C in CB(C)Cc1ccc(N)cc1 96.7, Cl-Cl in ClCl 57.8; formed C-Cl in Nc1ccc(Cl)cc1 97.6, C-Cl in CB(C)CCl 78.1; ΔH 154.5 - 175.7 = -21.2 kcal/mol